Conformers (calculated, isolated molecules, atoms numbered as in the SMILES, hydrogens last, machine-learned potential, ±0.4 kJ/mol)

N#Cc1ccc(OC(=O)c2cccc(O)c2O)cc1

conformer: shape | relative energy (kJ/mol)
- 1: C5-C6-O7-C8 64°; C6-O7-C8-O9 1°; O7-C8-C10-C11 1°; C13-C14-O15-H25 -180°; C14-C16-O17-H26 -180°; hydrogen bond O17-H···O9 1.76 Å | 0.00
- 2: C5-C6-O7-C8 -1°; C6-O7-C8-O9 0°; O7-C8-C10-C11 -1°; C13-C14-O15-H25 -180°; C14-C16-O17-H26 -180°; hydrogen bond O17-H···O9 1.75 Å | 5.99
- 3: C5-C6-O7-C8 -91°; C6-O7-C8-O9 0°; O7-C8-C10-C11 180°; C13-C14-O15-H25 180°; C14-C16-O17-H26 -180° | 17.27
- 4: C5-C6-O7-C8 -93°; C6-O7-C8-O9 0°; O7-C8-C10-C11 1°; C13-C14-O15-H25 1°; C14-C16-O17-H26 180°; hydrogen bond O17-H···O9 1.76 Å | 21.22

ClC(Cl)CC[C@H]1CO1

- 1: Cl1-C2-C4-C5 -175°; C2-C4-C5-C6 174°; C4-C5-C6-C7 -141° | 0.00
- 2: Cl1-C2-C4-C5 -62°; C2-C4-C5-C6 -179°; C4-C5-C6-C7 -142° | 0.26
- 3: Cl1-C2-C4-C5 -180°; C2-C4-C5-C6 -53°; C4-C5-C6-C7 -131° | 0.61
- 4: Cl1-C2-C4-C5 -62°; C2-C4-C5-C6 -61°; C4-C5-C6-C7 99° | 1.33
- 5: Cl1-C2-C4-C5 63°; C2-C4-C5-C6 176°; C4-C5-C6-C7 92° | 2.93